Conformers (computed, gas phase, atoms numbered as in the SMILES, hydrogens last, from a machine-learned potential, ±0.1 kcal/mol):

**C[C@]1(Cl)C[C@H](Nc2cccc(NC(=O)CS)c2)C[C@@H](CN)O1**

| conformer | shape | energy above the lowest (kcal/mol) |
| --- | --- | --- |
| 1 | C4-C5-N6-C7 87°; C5-N6-C7-C8 -13°; C10-C11-N12-C13 178°; C11-N12-C13-O14 -1°; N12-C13-C15-S16 15°; C1 on C2 equatorial; Cl3 on C2 axial; N6 on C5 equatorial; C20 on C19 axial | 0.00 |
| 2 | C4-C5-N6-C7 174°; C5-N6-C7-C8 -18°; C10-C11-N12-C13 -178°; C11-N12-C13-O14 -1°; N12-C13-C15-S16 18° | 2.43 |
| 3 | C4-C5-N6-C7 -56°; C5-N6-C7-C8 164°; C10-C11-N12-C13 -172°; C11-N12-C13-O14 -2°; N12-C13-C15-S16 15° | 3.21 |
| 4 | C4-C5-N6-C7 89°; C5-N6-C7-C8 -16°; C10-C11-N12-C13 177°; C11-N12-C13-O14 1°; N12-C13-C15-S16 17°; C1 on C2 equatorial; Cl3 on C2 axial; N6 on C5 equatorial; C20 on C19 axial | 3.43 |
| 5 | C4-C5-N6-C7 81°; C5-N6-C7-C8 -12°; C10-C11-N12-C13 -2°; C11-N12-C13-O14 1°; N12-C13-C15-S16 -18° | 3.81 |

**C[C@]1(Cl)C[C@@H](Nc2cccc(NC(=O)CS)c2)C[C@H](CN)O1**

| conformer | shape | energy above the lowest (kcal/mol) |
| --- | --- | --- |
| 1 | C4-C5-N6-C7 -61°; C5-N6-C7-C8 -29°; C10-C11-N12-C13 5°; C11-N12-C13-O14 -1°; N12-C13-C15-S16 -15°; C1 on C2 equatorial; Cl3 on C2 axial; N6 on C5 axial; C20 on C19 equatorial | 0.00 |
| 2 | C4-C5-N6-C7 -173°; C5-N6-C7-C8 -162°; C10-C11-N12-C13 166°; C11-N12-C13-O14 3°; N12-C13-C15-S16 -12° | 3.76 |
| 3 | C4-C5-N6-C7 -62°; C5-N6-C7-C8 -20°; C10-C11-N12-C13 2°; C11-N12-C13-O14 0°; N12-C13-C15-S16 19° | 4.73 |
| 4 | C4-C5-N6-C7 -172°; C5-N6-C7-C8 25°; C10-C11-N12-C13 -177°; C11-N12-C13-O14 0°; N12-C13-C15-S16 19° | 4.83 |
| 5 | C4-C5-N6-C7 -173°; C5-N6-C7-C8 -159°; C10-C11-N12-C13 2°; C11-N12-C13-O14 -1°; N12-C13-C15-S16 19° | 5.41 |

**C[C@]1(Cl)C[C@@H](Nc2cccc(NC(=O)CS)c2)C[C@@H](CN)O1**

| conformer | shape | energy above the lowest (kcal/mol) |
| --- | --- | --- |
| 1 | C4-C5-N6-C7 -62°; C5-N6-C7-C8 158°; C10-C11-N12-C13 -176°; C11-N12-C13-O14 0°; N12-C13-C15-S16 14° | 0.00 |
| 2 | C4-C5-N6-C7 -175°; C5-N6-C7-C8 25°; C10-C11-N12-C13 -179°; C11-N12-C13-O14 -1°; N12-C13-C15-S16 16°; C1 on C2 axial; Cl3 on C2 equatorial; N6 on C5 equatorial; C20 on C19 equatorial | 0.33 |
| 3 | C4-C5-N6-C7 -175°; C5-N6-C7-C8 29°; C10-C11-N12-C13 0°; C11-N12-C13-O14 -1°; N12-C13-C15-S16 16° | 1.18 |
| 4 | C4-C5-N6-C7 -63°; C5-N6-C7-C8 157°; C10-C11-N12-C13 2°; C11-N12-C13-O14 0°; N12-C13-C15-S16 -18°; C1 on C2 axial; Cl3 on C2 equatorial; N6 on C5 equatorial; C20 on C19 equatorial | 1.42 |
| 5 | C4-C5-N6-C7 -64°; C5-N6-C7-C8 161°; C10-C11-N12-C13 -171°; C11-N12-C13-O14 -2°; N12-C13-C15-S16 -20°; C1 on C2 axial; Cl3 on C2 equatorial; N6 on C5 equatorial; C20 on C19 equatorial | 2.09 |